# Proton affinities (calculated, gas phase, 298.15 K, ±0.02 eV)

## CC(=O)CC(Br)CO

ion formed,atom,proton affinity (eV)
CC(=[OH+])CC(Br)CO,O,9.063

## CC(=O)CC(Br)Cc1ccc([N+](=O)[O-])cc1

ion formed,atom,proton affinity (eV)
CC(=[OH+])CC(Br)Cc1ccc([N+](=O)[O-])cc1,O,8.521

## CC(=O)CC(Br)Oc1ccccc1

ion formed,atom,proton affinity (eV)
CC(=[OH+])CC(Br)Oc1ccccc1,O,8.885

## CC(=O)CC(Br)c1ccco1

ion formed,atom,proton affinity (eV)
CC(=[OH+])CC(Br)c1ccco1,O,8.879

## CC(=O)CC(C)Br

ion formed,atom,proton affinity (eV)
CC(=[OH+])CC(C)Br,O,8.662

## CC(=O)CCC(Br)C(C)=O

ion formed,atom,proton affinity (eV)
CC(=O)C(Br)CCC(C)=[OH+],O,9.197

## CC(=O)CCC(S)Br

ion formed,atom,proton affinity (eV)
CC(=[OH+])CCC(S)Br,O,8.749

## CC(=O)NC(Br)CS(C)(=O)=O

ion formed,atom,proton affinity (eV)
CC(=[OH+])NC(Br)CS(C)(=O)=O,O,9.224

## CC(=O)NC(Br)C[Si](C)(C)C

ion formed,atom,proton affinity (eV)
CC(=[OH+])NC(Br)C[Si](C)(C)C,O,9.203

## CC(=O)OC(Br)CC(N)=O

ion formed,atom,proton affinity (eV)
CC(=O)OC(Br)CC(N)=[OH+],O,9.234

## CC(=O)OCC(C)Br

ion formed,atom,proton affinity (eV)
CC(=[OH+])OCC(C)Br,O,8.580
CC(=O)[OH+]CC(C)Br,O,7.839

## CC(Br)B(O)O

ion formed,atom,proton affinity (eV)
CC(Br)B(O)[OH2+],O,7.785